Computed enthalpies of isomers (isolated molecules, 298.15 K):

C7H13N2OP (±0.5 kcal/mol):

isomer	enthalpy above the lowest of these (kcal/mol)
CCOc1nccn1P(C)C	0.0
CN(C)c1cc(P(C)C)on1	40.8
CC(=O)[C@](N)(C#N)CP(C)C	8.6
CP(C)CN(C=O)CCC#N	4.5

C13H19N3O4S2 (±0.3 kcal/mol):

isomer	enthalpy above the lowest of these (kcal/mol)
O=S(=O)(N[C@]1(C[C@@H]2CCc3nc[nH]c3S2)CO1)[C@@H]1CCOC1	2.0
O=S(=O)(N[C@]1(C[C@@H]2CCc3nc[nH]c3S2)CO1)[C@H]1CCOC1	2.8
O=S(=O)(N[C@]1(C[C@H]2CCc3nc[nH]c3S2)CO1)[C@@H]1CCOC1	0.0
O=S(=O)(N[C@]1(C[C@H]2CCc3nc[nH]c3S2)CO1)[C@H]1CCOC1	1.4

C11H19N (±0.2 kcal/mol):

isomer	enthalpy above the lowest of these (kcal/mol)
C1CC[C@]23NCC[C@H]2CC[C@H]3C1	0.2
C1CC[C@]23NCC[C@@H]2CC[C@H]3C1	34.0
C1CC[C@]23NCC[C@H]2CC[C@@H]3C1	0.0
C1CC[C@]23NCC[C@@H]2CC[C@@H]3C1	11.2

C6H11NO2 (±0.4 kcal/mol):

isomer	enthalpy above the lowest of these (kcal/mol)
C[C@H](CC=O)CC(N)=O	0.0
C=CC[C@H](O)CC(N)=O	8.9
C=CC[C@H](C)C[N+](=O)[O-]	81.2
C=NOC(=O)CC(C)C	43.7
CO/C(C)=N/CC(C)=O	23.3
CC(=O)O/N=C/C(C)C	38.8

C9H10FNO (±0.2 kcal/mol):

isomer	enthalpy above the lowest of these (kcal/mol)
N/C=C\OCc1ccc(F)cc1	0.0
N/C=C/OCc1ccc(F)cc1	3.6

C14H21N3O (±0.3 kcal/mol):

isomer	enthalpy above the lowest of these (kcal/mol)
C[C@H](c1ccc(C(N)=O)cc1)[C@]1(CN)CCCN1	1.0
C[C@H](c1ccc(C(N)=O)cc1)[C@@]1(CN)CCCN1	0.0